**Enthalpies of homolysis of O=C(O)COC(=O)CC(=O)OO, computed (isolated molecules, 298.15 K, some bonds left out, ±0.02 eV)**

| bond | radicals formed | enthalpy of homolysis (eV) |
| --- | --- | --- |
| C-O | O=[C]COC(=O)CC(=O)OO + [OH] | 4.753 |
| C-C | O=[C]O + [CH2]OC(=O)CC(=O)OO | 3.920 |
| C-O | [CH2]C(=O)O + [O]C(=O)CC(=O)OO | 3.691 |
| C-O | [O]CC(=O)O + O=[C]CC(=O)OO | 4.404 |
| C-C | O=[C]OCC(=O)O + [CH2]C(=O)OO | 3.821 |
| C-O | O=[C]CC(=O)OCC(=O)O + [O]O | 3.542 |
| O-O | [O]C(=O)CC(=O)OCC(=O)O + [OH] | 2.007 |
| O-H | [O]C(=O)COC(=O)CC(=O)OO + [H] | 4.864 |
| C-H | O=C(O)[CH]OC(=O)CC(=O)OO + [H] | 4.090 |
| C-H | O=C(O)COC(=O)[CH]C(=O)OO + [H] | 4.195 |
| O-H | [O]OC(=O)CC(=O)OCC(=O)O + [H] | 4.235 |